## Reaction thermochemistry, calculated (gas phase, 298.15 K, ±0.4 to 0.7 kcal/mol)

| reaction | type | reaction enthalpy (kcal/mol) |
| --- | --- | --- |
| N#CC1CO1 (cyanooxirane) + O (water) -> N#CC(O)CO | opening of the epoxide with water | -24.2 |
| N#CC1CO1 (cyanooxirane) + ClCl (chlorine) -> N#CC1(Cl)CO1 + Cl (hydrogen chloride) | chlorination of a saturated carbon | -25.7 |
| NC(=O)C1CO1 (carbamoyloxirane) + O (water) -> NC(=O)C(O)CO | opening of the epoxide with water | -23.9 |
| NC(=O)C1CO1 (carbamoyloxirane) + O (water) -> N (ammonia) + O=C(O)C1CO1 (carboxyoxirane) | hydrolysis of the C(=O)-N bond | 4.8 |
| NC1CO1 (aminooxirane) + ClCl (chlorine) -> NC1OC1Cl + Cl (hydrogen chloride) | chlorination of a saturated carbon | -31.6 |
| NC1CO1 (aminooxirane) + O (water) -> NC(O)CO | opening of the epoxide with water | -23.1 |
| NCC1CO1 (aminomethyloxirane) + ClCl (chlorine) -> NCC1OC1Cl + Cl (hydrogen chloride) | chlorination of a saturated carbon | -31.2 |
| NCC1CO1 (aminomethyloxirane) + C (methane) -> CC1CO1 (methyloxirane) + CN (methylamine) | exchange of groups with methane | 4.7 |
| OB(O)C1CO1 (dihydroxyboryloxirane) + O (water) -> OCC(O)B(O)O | opening of the epoxide with water | -21.7 |
| OB(O)C1CO1 (dihydroxyboryloxirane) + ClCl (chlorine) -> OB(O)C1OC1Cl + Cl (hydrogen chloride) | chlorination of a saturated carbon | -30.3 |
| OC1CO1 (hydroxyoxirane) -> C1=CO1 + O (water) | loss of water | 63.8 |
| OC1CO1 (hydroxyoxirane) + ClCl (chlorine) -> OC1OC1Cl + Cl (hydrogen chloride) | chlorination of a saturated carbon | -31.7 |
| [SiH3]C1CO1 (silyloxirane) + ClCl (chlorine) -> [SiH3]C1(Cl)CO1 + Cl (hydrogen chloride) | chlorination of a saturated carbon | -31.5 |
| [SiH3]C1CO1 (silyloxirane) + O (water) -> OCC(O)[SiH3] | opening of the epoxide with water | -21.0 |
| c1cc(C2CO2)ccn1 ((4-pyridyl)oxirane) + O (water) -> OCC(O)c1ccncc1 | opening of the epoxide with water | -21.8 |
| c1cc(C2CO2)ccn1 ((4-pyridyl)oxirane) + O[N+](=O)[O-] (nitric acid) -> O=[N+]([O-])c1cc(C2CO2)ccn1 + O (water) | nitration of the aromatic ring with nitric acid | -28.6 |